Bond lengths and angles (computed, gas phase, atoms numbered as in the SMILES, hydrogens last)

**CC(C)CCCCN**

bond: length (Å)
- C1-C2: 1.524
- C2-C3: 1.524
- C2-C4: 1.527
- C4-C5: 1.523
- C5-C6: 1.522
- C6-C7: 1.523
- C7-N8: 1.460

angle: value (degrees)
- C1-C2-C3: 110.2
- C1-C2-C4: 110.0
- C3-C2-C4: 112.0
- C2-C4-C5: 115.1
- C4-C5-C6: 112.5
- C5-C6-C7: 112.9
- C6-C7-N8: 115.8

**CC(C)CCCS(C)(=O)=O**

bond: length (Å)
- C1-C2: 1.523
- C2-C3: 1.524
- C2-C4: 1.527
- C4-C5: 1.524
- C5-C6: 1.523
- C6-S7: 1.776
- S7-C8: 1.767
- S7=O9: 1.435
- S7=O10: 1.435

angle: value (degrees)
- C1-C2-C3: 110.3
- C1-C2-C4: 110.0
- C3-C2-C4: 112.0
- C2-C4-C5: 114.1
- C4-C5-C6: 111.0
- C5-C6-S7: 110.1
- C6-S7-C8: 103.6
- C6-S7-O9: 108.2
- C6-S7-O10: 108.3
- C8-S7-O9: 107.9
- C8-S7-O10: 107.9
- O9-S7-O10: 119.9

**CC(C)CCC[N+](=O)[O-]**

bond: length (Å)
- C1-C2: 1.523
- C2-C3: 1.524
- C2-C4: 1.527
- C4-C5: 1.523
- C5-C6: 1.516
- C6-N7: 1.497
- N7=O8: 1.221
- N7-O9: 1.221

angle: value (degrees)
- C1-C2-C3: 110.3
- C1-C2-C4: 109.9
- C3-C2-C4: 112.0
- C2-C4-C5: 114.0
- C4-C5-C6: 112.5
- C5-C6-N7: 110.2
- C6-N7-O8: 117.9
- C6-N7-O9: 116.9
- O8-N7-O9: 125.2